Enthalpies of homolysis (calculated, isolated molecules, 298.15 K, ±2 kJ/mol)

CC(C)(C)c1cncc(C(=O)O)c1

{"bond": "C-C", "radicals_formed": "[CH3] + C[C](C)c1cncc(C(=O)O)c1", "enthalpy_of_homolysis_kj_per_mol": 319}
{"bond": "C-C", "radicals_formed": "C[C](C)C + O=C(O)c1c[c]cnc1", "enthalpy_of_homolysis_kj_per_mol": 418}
{"bond": "C-C", "radicals_formed": "CC(C)(C)c1c[c]cnc1 + O=[C]O", "enthalpy_of_homolysis_kj_per_mol": 446}
{"bond": "C-O", "radicals_formed": "CC(C)(C)c1cncc([C]=O)c1 + [OH]", "enthalpy_of_homolysis_kj_per_mol": 459}
{"bond": "C-H", "radicals_formed": "[CH2]C(C)(C)c1cncc(C(=O)O)c1 + [H]", "enthalpy_of_homolysis_kj_per_mol": 427}
{"bond": "C-H", "radicals_formed": "CC(C)(C)c1[c]ncc(C(=O)O)c1 + [H]", "enthalpy_of_homolysis_kj_per_mol": 442}
{"bond": "C-H", "radicals_formed": "CC(C)(C)c1cn[c]c(C(=O)O)c1 + [H]", "enthalpy_of_homolysis_kj_per_mol": 453}
{"bond": "O-H", "radicals_formed": "CC(C)(C)c1cncc(C([O])=O)c1 + [H]", "enthalpy_of_homolysis_kj_per_mol": 461}
{"bond": "C-H", "radicals_formed": "CC(C)(C)c1[c]c(C(=O)O)cnc1 + [H]", "enthalpy_of_homolysis_kj_per_mol": 470}

CCOc1nccc(C=NO)c1S

{"bond": "C-C", "radicals_formed": "[CH3] + [CH2]Oc1nccc(C=NO)c1S", "enthalpy_of_homolysis_kj_per_mol": 377}
{"bond": "C-O", "radicals_formed": "[CH2]C + [O]c1nccc(C=NO)c1S", "enthalpy_of_homolysis_kj_per_mol": 290}
{"bond": "C-O", "radicals_formed": "CC[O] + ON=Cc1ccn[c]c1S", "enthalpy_of_homolysis_kj_per_mol": 442}
{"bond": "C-C", "radicals_formed": "CCOc1ncc[c]c1S + [CH]=NO", "enthalpy_of_homolysis_kj_per_mol": 467}
{"bond": "N-O", "radicals_formed": "CCOc1nccc(C=[N])c1S + [OH]", "enthalpy_of_homolysis_kj_per_mol": 261}
{"bond": "C-S", "radicals_formed": "CCOc1[c]c(C=NO)ccn1 + [SH]", "enthalpy_of_homolysis_kj_per_mol": 377}
{"bond": "C-H", "radicals_formed": "[CH2]COc1nccc(C=NO)c1S + [H]", "enthalpy_of_homolysis_kj_per_mol": 430}
{"bond": "C-H", "radicals_formed": "C[CH]Oc1nccc(C=NO)c1S + [H]", "enthalpy_of_homolysis_kj_per_mol": 408}
{"bond": "C-H", "radicals_formed": "CCOc1n[c]cc(C=NO)c1S + [H]", "enthalpy_of_homolysis_kj_per_mol": 457}
{"bond": "C-H", "radicals_formed": "CCOc1nc[c]c(C=NO)c1S + [H]", "enthalpy_of_homolysis_kj_per_mol": 482}
{"bond": "C-H", "radicals_formed": "CCOc1nccc([C]=NO)c1S + [H]", "enthalpy_of_homolysis_kj_per_mol": 432}
{"bond": "O-H", "radicals_formed": "CCOc1nccc(C=N[O])c1S + [H]", "enthalpy_of_homolysis_kj_per_mol": 348}
{"bond": "S-H", "radicals_formed": "CCOc1nccc(C=NO)c1[S] + [H]", "enthalpy_of_homolysis_kj_per_mol": 340}

Cc1ccc(C=CO[Si](C)(C)C)cc1

{"bond": "C-C", "radicals_formed": "[CH3] + C[Si](C)(C)OC=Cc1cc[c]cc1", "enthalpy_of_homolysis_kj_per_mol": 432}
{"bond": "C-C", "radicals_formed": "Cc1cc[c]cc1 + [CH]=CO[Si](C)(C)C", "enthalpy_of_homolysis_kj_per_mol": 494}
{"bond": "C-O", "radicals_formed": "[CH]=Cc1ccc(C)cc1 + C[Si](C)(C)[O]", "enthalpy_of_homolysis_kj_per_mol": 464}
{"bond": "O-Si", "radicals_formed": "Cc1ccc(C=C[O])cc1 + C[Si](C)C", "enthalpy_of_homolysis_kj_per_mol": 383}
{"bond": "C-Si", "radicals_formed": "Cc1ccc(C=CO[Si](C)C)cc1 + [CH3]", "enthalpy_of_homolysis_kj_per_mol": 395}
{"bond": "C-H", "radicals_formed": "[CH2]c1ccc(C=CO[Si](C)(C)C)cc1 + [H]", "enthalpy_of_homolysis_kj_per_mol": 367}
{"bond": "C-H", "radicals_formed": "Cc1[c]cc(C=CO[Si](C)(C)C)cc1 + [H]", "enthalpy_of_homolysis_kj_per_mol": 469}
{"bond": "C-H", "radicals_formed": "Cc1c[c]c(C=CO[Si](C)(C)C)cc1 + [H]", "enthalpy_of_homolysis_kj_per_mol": 470}
{"bond": "C-H", "radicals_formed": "Cc1ccc([C]=CO[Si](C)(C)C)cc1 + [H]", "enthalpy_of_homolysis_kj_per_mol": 438}
{"bond": "C-H", "radicals_formed": "Cc1ccc(C=[C]O[Si](C)(C)C)cc1 + [H]", "enthalpy_of_homolysis_kj_per_mol": 446}
{"bond": "C-H", "radicals_formed": "[CH2][Si](C)(C)OC=Cc1ccc(C)cc1 + [H]", "enthalpy_of_homolysis_kj_per_mol": 424}